Interaction energies (calculated, gas phase, molecules kept rigid in the shapes that they have in contact, zero with the same shapes far apart, ±0.1 kcal/mol):

CBF and hydrogen sulfide (S), B···S:

distance (Å): interaction energy (kcal/mol)
2.70: -1.5
2.90: -2.6
3.10: -2.8
3.30: -2.7
3.50: -2.4
3.80: -1.8
4.10: -1.3
4.60: -0.8
5.10: -0.5
6.10: -0.2
7.10: -0.1
9.10: 0.0

O=C(O)NCF and tetrahydrofuran (C1CCOC1), H···O:

1.26: -2.4
1.46: -11.5
1.66: -13.4
1.86: -12.5
2.06: -10.6
2.36: -7.8
2.66: -5.6
3.16: -3.2
3.66: -1.9
4.66: -0.8
5.66: -0.4
7.66: -0.1

C#C[C@@H](O)Cl and thiophene (c1ccsc1), Cl···C:

3.36: -2.9
3.56: -5.1
3.76: -5.7
3.96: -5.4
4.16: -4.7
4.46: -3.7
4.76: -2.8
5.26: -1.7
5.76: -1.0
6.76: -0.4
7.76: -0.2
9.76: 0.0